**Boat cut from diamond, C30H38, heated, 1.5 ps at each temperature, calculated**

temperature (K),bonds left from before heating,pieces,outcome
300,100%,1,holds its shape
700,100%,1,holds its shape
1100,100%,1,holds its shape
1600,100%,1,holds its shape
2200,100%,1,holds its shape

**Bracelet cut from germanium, Ge10H16, heated, 1.5 ps at each temperature**

temperature (K)  bonds left from before heating  pieces  outcome
300              100%                            1       holds its shape
700              100%                            1       holds its shape
1100             100%                            1       holds its shape
1600             100%                            1       holds its shape
2200             100%                            1       holds its shape

**House cut from silver, Ag48, heated, 1.5 ps at each temperature**

| temperature (K) | bonds left from before heating | pieces | outcome |
| --- | --- | --- | --- |
| 300 | 100% | 1 | holds its shape |
| 700 | 100% | 1 | holds its shape |
| 1100 | 98% | 1 | holds its shape |
| 1600 | 75% | 1 | rearranges |
| 2200 | 48% | 1 | loses its order |

**Ring cut from calcium oxide, Ca22O22**

Root-mean-square spreads of the atoms along three axes (Å): as cut 5.6 × 5.1 × 1.1, relaxed 4.6 × 2.2 × 1.4

Energy released: 55.5 eV, ±2%